**Conformers, calculated (gas phase, atoms numbered as in the SMILES, hydrogens last, ±0.004 eV)**

C=C(C)[C@H](O)[C@@H](O)C[S@](C)=O

conformer: shape, ΔE (eV)
- 1: C1-C2-C4-O5 -129°; C2-C4-O5-H18 -166°; C2-C4-C6-O7 174°; C4-C6-O7-H20 173°; C4-C6-C8-S9 170°; hydrogen bond O5-H···O7 2.10 Å; hydrogen bond O7-H···O11 1.90 Å, 0.000
- 2: C1-C2-C4-O5 -133°; C2-C4-O5-H18 157°; C2-C4-C6-O7 83°; C4-C6-O7-H20 26°; C4-C6-C8-S9 -66°; hydrogen bond O5-H···O11 1.83 Å; hydrogen bond O7-H···O5 2.02 Å, 0.027
- 3: C1-C2-C4-O5 -6°; C2-C4-O5-H18 -71°; C2-C4-C6-O7 64°; C4-C6-O7-H20 166°; C4-C6-C8-S9 173°; hydrogen bond O7-H···O11 1.89 Å, 0.040
- 4: C1-C2-C4-O5 -137°; C2-C4-O5-H18 -82°; C2-C4-C6-O7 73°; C4-C6-O7-H20 165°; C4-C6-C8-S9 173°; hydrogen bond O5-H···O7 2.14 Å; hydrogen bond O7-H···O11 1.86 Å, 0.051
- 5: C1-C2-C4-O5 17°; C2-C4-O5-H18 50°; C2-C4-C6-O7 -67°; C4-C6-O7-H20 174°; C4-C6-C8-S9 166°; hydrogen bond O7-H···O11 1.91 Å, 0.056

C=C(C)[C@H](O)[C@@H](O)C[S@@](C)=O

- 1: C1-C2-C4-O5 -130°; C2-C4-O5-H18 -164°; C2-C4-C6-O7 172°; C4-C6-O7-H20 82°; C4-C6-C8-S9 -57°; hydrogen bond O5-H···O7 2.15 Å; hydrogen bond O7-H···O11 1.89 Å, 0.000
- 2: C1-C2-C4-O5 -128°; C2-C4-O5-H18 165°; C2-C4-C6-O7 90°; C4-C6-O7-H20 15°; C4-C6-C8-S9 -63°; hydrogen bond O5-H···O11 1.76 Å; hydrogen bond O7-H···O5 1.92 Å, 0.018
- 3: C1-C2-C4-O5 -135°; C2-C4-O5-H18 -83°; C2-C4-C6-O7 74°; C4-C6-O7-H20 166°; C4-C6-C8-S9 -179°; hydrogen bond O5-H···O7 2.13 Å; hydrogen bond O7-H···O11 1.81 Å, 0.038
- 4: C1-C2-C4-O5 -116°; C2-C4-O5-H18 62°; C2-C4-C6-O7 179°; C4-C6-O7-H20 -53°; C4-C6-C8-S9 158°, 0.093
- 5: C1-C2-C4-O5 106°; C2-C4-O5-H18 -169°; C2-C4-C6-O7 171°; C4-C6-O7-H20 81°; C4-C6-C8-S9 -54°; hydrogen bond O5-H···O7 2.13 Å; hydrogen bond O7-H···O11 1.90 Å, 0.101

C=C(C)[C@H](O)[C@H](O)C[SiH3]

- 1: C1-C2-C4-O5 7°; C2-C4-O5-H16 64°; C2-C4-C6-O7 -176°; C4-C6-O7-H18 -50°; C4-C6-C8-Si9 169°; hydrogen bond O7-H···O5 2.22 Å, 0.000
- 2: C1-C2-C4-O5 1°; C2-C4-O5-H16 -177°; C2-C4-C6-O7 -179°; C4-C6-O7-H18 -168°; C4-C6-C8-Si9 56°; hydrogen bond O5-H···O7 2.19 Å, 0.025
- 3: C1-C2-C4-O5 -132°; C2-C4-O5-H16 61°; C2-C4-C6-O7 -59°; C4-C6-O7-H18 48°; C4-C6-C8-Si9 173°, 0.029
- 4: C1-C2-C4-O5 -136°; C2-C4-O5-H16 63°; C2-C4-C6-O7 -59°; C4-C6-O7-H18 46°; C4-C6-C8-Si9 76°, 0.050
- 5: C1-C2-C4-O5 -128°; C2-C4-O5-H16 159°; C2-C4-C6-O7 69°; C4-C6-O7-H18 41°; C4-C6-C8-Si9 -69°; hydrogen bond O7-H···O5 2.20 Å, 0.085